# Enthalpies of homolysis, computed (gas phase, 298.15 K, some bonds left out, ±0.5 kcal/mol)

## N#CCC(N)=O

| bond | radicals formed | enthalpy of homolysis (kcal/mol) |
| --- | --- | --- |
| C-C | [C]#N + [CH2]C(N)=O | 116.4 |
| N-H | N#CCC([NH])=O + [H] (hydrogen atom) | 115.4 |
| C-N | N#CC[C]=O + [NH2] (amino radical) | 102.6 |
| C-H | N#C[CH]C(N)=O + [H] (hydrogen atom) | 91.7 |
| C-C | [CH2]C#N + N[C]=O | 79.6 |

## CSC(Br)CCc1ccncc1

| bond | radicals formed | enthalpy of homolysis (kcal/mol) |
| --- | --- | --- |
| C-H | CSC(Br)CCc1[c]cncc1 + [H] (hydrogen atom) | 113.0 |
| C-H | CSC(Br)CCc1c[c]ncc1 + [H] (hydrogen atom) | 107.3 |
| C-C | [CH2]CC(Br)SC + [c]1ccncc1 | 104.0 |
| C-H | CSC(Br)[CH]Cc1ccncc1 + [H] (hydrogen atom) | 96.7 |
| C-H | [CH2]SC(Br)CCc1ccncc1 + [H] (hydrogen atom) | 95.4 |
| C-H | CS[C](Br)CCc1ccncc1 + [H] (hydrogen atom) | 92.5 |
| C-H | CSC(Br)C[CH]c1ccncc1 + [H] (hydrogen atom) | 90.2 |
| C-C | CS[CH]Br + [CH2]Cc1ccncc1 | 85.3 |
| C-C | [CH2]C(Br)SC + [CH2]c1ccncc1 | 77.8 |
| C-S | [CH3] (methyl radical) + [S]C(Br)CCc1ccncc1 | 76.1 |
| C-S | C[S] + Br[CH]CCc1ccncc1 | 72.4 |
| C-Br | CS[CH]CCc1ccncc1 + [Br] (bromine atom) | 64.5 |

## NC(N)C(=O)OCC(=O)O

| bond | radicals formed | enthalpy of homolysis (kcal/mol) |
| --- | --- | --- |
| O-H | NC(N)C(=O)OCC([O])=O + [H] (hydrogen atom) | 110.8 |
| C-O | NC(N)C(=O)OC[C]=O + [OH] (hydroxyl radical) | 108.6 |
| N-H | [NH]C(N)C(=O)OCC(=O)O + [H] (hydrogen atom) | 102.4 |
| C-O | NC(N)[C]=O + [O]CC(=O)O | 100.1 |
| C-H | NC(N)C(=O)O[CH]C(=O)O + [H] (hydrogen atom) | 93.5 |
| C-C | [CH2]OC(=O)C(N)N + O=[C]O | 89.9 |
| C-C | N[CH]N + O=[C]OCC(=O)O | 86.9 |
| C-H | N[C](N)C(=O)OCC(=O)O + [H] (hydrogen atom) | 75.6 |
| C-N | [NH2] (amino radical) + N[CH]C(=O)OCC(=O)O | 68.9 |

## COCCC(C)CC(C)=O

| bond | radicals formed | enthalpy of homolysis (kcal/mol) |
| --- | --- | --- |
| C-H | [CH2]C(CCOC)CC(C)=O + [H] (hydrogen atom) | 99.2 |
| C-H | COC[CH]C(C)CC(C)=O + [H] (hydrogen atom) | 98.5 |
| C-H | [CH2]C(=O)CC(C)CCOC + [H] (hydrogen atom) | 96.7 |
| C-H | [CH2]OCCC(C)CC(C)=O + [H] (hydrogen atom) | 95.7 |
| C-H | COCC[C](C)CC(C)=O + [H] (hydrogen atom) | 95.4 |
| C-H | CO[CH]CC(C)CC(C)=O + [H] (hydrogen atom) | 94.1 |
| C-H | COCCC(C)[CH]C(C)=O + [H] (hydrogen atom) | 89.8 |
| C-C | [CH2]COC + C[CH]CC(C)=O | 88.3 |
| C-C | COCC[CH]CC(C)=O + [CH3] (methyl radical) | 87.7 |
| C-C | [CH2]OC + [CH2]C(C)CC(C)=O | 86.2 |
| C-O | C[O] (methoxy radical) + [CH2]CC(C)CC(C)=O | 85.0 |
| C-C | COCCC(C)C[C]=O + [CH3] (methyl radical) | 84.1 |
| C-C | [CH2]C(C)CCOC + C[C]=O (acetyl radical) | 83.6 |
| C-O | [CH3] (methyl radical) + CC(=O)CC(C)CC[O] | 83.3 |
| C-C | C[CH]CCOC + [CH2]C(C)=O | 82.3 |

## COc1cnc(NO)s1

| bond | radicals formed | enthalpy of homolysis (kcal/mol) |
| --- | --- | --- |
| C-H | COc1[c]nc(NO)s1 + [H] (hydrogen atom) | 115.0 |
| C-O | C[O] (methoxy radical) + ONc1nc[c]s1 | 102.0 |
| C-H | [CH2]Oc1cnc(NO)s1 + [H] (hydrogen atom) | 98.4 |
| C-N | COc1cn[c]s1 + [NH]O | 83.5 |
| N-H | COc1cnc([N]O)s1 + [H] (hydrogen atom) | 72.6 |
| O-H | COc1cnc(N[O])s1 + [H] (hydrogen atom) | 72.0 |
| C-O | [CH3] (methyl radical) + [O]c1cnc(NO)s1 | 46.1 |
| N-O | COc1cnc([NH])s1 + [OH] (hydroxyl radical) | 41.6 |

## CSC=NOC(=O)CCC#N

| bond | radicals formed | enthalpy of homolysis (kcal/mol) |
| --- | --- | --- |
| C-C | [CH2]CC(=O)ON=CSC + [C]#N | 120.6 |
| C-H | CS[C]=NOC(=O)CCC#N + [H] (hydrogen atom) | 103.2 |
| C-H | CSC=NOC(=O)[CH]CC#N + [H] (hydrogen atom) | 96.6 |
| C-H | [CH2]SC=NOC(=O)CCC#N + [H] (hydrogen atom) | 96.1 |
| C-H | CSC=NOC(=O)C[CH]C#N + [H] (hydrogen atom) | 93.6 |
| C-C | CSC=NO[C]=O + [CH2]CC#N | 91.8 |
| C-S | C[S] + [CH]=NOC(=O)CCC#N | 82.9 |
| C-C | [CH2]C(=O)ON=CSC + [CH2]C#N | 79.4 |
| C-O | CSC=N[O] + N#CCC[C]=O | 76.1 |
| C-S | [CH3] (methyl radical) + N#CCCC(=O)ON=C[S] | 74.9 |
| N-O | CSC=[N] + N#CCCC([O])=O | 52.0 |

## O=C(Nc1ccccc1)C(Cn1nccn1)OC#Cc1cnsc1

| bond | radicals formed | enthalpy of homolysis (kcal/mol) |
| --- | --- | --- |
| C-C | [C]#COC(Cn1nccn1)C(=O)Nc1ccccc1 + [c]1cnsc1 | 137.0 |
| C-H | O=C(Nc1ccccc1)C(Cn1n[c]cn1)OC#Cc1cnsc1 + [H] (hydrogen atom) | 119.9 |
| C-H | O=C(Nc1ccccc1)C(Cn1nccn1)OC#Cc1[c]snc1 + [H] (hydrogen atom) | 117.9 |
| C-N | [NH]C(=O)C(Cn1nccn1)OC#Cc1cnsc1 + [c]1ccccc1 (phenyl radical) | 115.0 |
| C-H | O=C(Nc1cc[c]cc1)C(Cn1nccn1)OC#Cc1cnsc1 + [H] (hydrogen atom) | 113.5 |
| C-H | O=C(Nc1[c]cccc1)C(Cn1nccn1)OC#Cc1cnsc1 + [H] (hydrogen atom) | 113.3 |
| C-H | O=C(Nc1c[c]ccc1)C(Cn1nccn1)OC#Cc1cnsc1 + [H] (hydrogen atom) | 113.0 |
| C-H | O=C(Nc1ccccc1)C(Cn1nccn1)OC#Cc1[c]nsc1 + [H] (hydrogen atom) | 111.6 |
| C-O | [O]C(Cn1nccn1)C(=O)Nc1ccccc1 + [C]#Cc1cnsc1 | 109.9 |
| N-H | O=C([N]c1ccccc1)C(Cn1nccn1)OC#Cc1cnsc1 + [H] (hydrogen atom) | 97.2 |
| C-H | O=C(Nc1ccccc1)C([CH]n1nccn1)OC#Cc1cnsc1 + [H] (hydrogen atom) | 95.9 |
| C-H | O=C(Nc1ccccc1)[C](Cn1nccn1)OC#Cc1cnsc1 + [H] (hydrogen atom) | 93.1 |
| C-N | O=[C]C(Cn1nccn1)OC#Cc1cnsc1 + [NH]c1ccccc1 | 88.6 |
| C-C | O=[C]Nc1ccccc1 + C(#Cc1cnsc1)O[CH]Cn1nccn1 | 87.2 |
| C-C | O=C([CH]OC#Cc1cnsc1)Nc1ccccc1 + [CH2]n1nccn1 | 79.2 |
| C-O | O=C([CH]Cn1nccn1)Nc1ccccc1 + [O]C#Cc1cnsc1 | 42.1 |

## OB(O)C1CCNC(C=CCn2cnc(S)n2)C1

| bond | radicals formed | enthalpy of homolysis (kcal/mol) |
| --- | --- | --- |
| B-O | [OH] (hydroxyl radical) + O[B]C1CCNC(C=CCn2cnc(S)n2)C1 | 150.8 |
| C-H | OB(O)C1CCNC(C=CCn2[c]nc(S)n2)C1 + [H] (hydrogen atom) | 121.3 |
| O-H | [O]B(O)C1CCNC(C=CCn2cnc(S)n2)C1 + [H] (hydrogen atom) | 115.2 |
| C-H | OB(O)C1CCNC([C]=CCn2cnc(S)n2)C1 + [H] (hydrogen atom) | 111.3 |
| C-H | OB(O)C1CCNC(C=[C]Cn2cnc(S)n2)C1 + [H] (hydrogen atom) | 111.2 |
| C-H | OB(O)C1[CH]C(C=CCn2cnc(S)n2)NCC1 + [H] (hydrogen atom) | 102.7 |
| C-B | O[B]O + Sc1ncn(CC=CC2C[CH]CCN2)n1 | 102.0 |
| C-H | OB(O)C1[CH]CNC(C=CCn2cnc(S)n2)C1 + [H] (hydrogen atom) | 101.9 |
| N-H | OB(O)C1CC[N]C(C=CCn2cnc(S)n2)C1 + [H] (hydrogen atom) | 98.2 |
| C-C | [CH]=CC1CC(B(O)O)CCN1 + [CH2]n1cnc(S)n1 | 97.8 |
| C-C | OB(O)C1C[CH]NCC1 + [CH]=CCn1cnc(S)n1 | 97.0 |
| C-S | OB(O)C1CCNC(C=CCn2cn[c]n2)C1 + [SH] (sulfanyl radical) | 96.3 |
| C-H | OB(O)[C]1CCNC(C=CCn2cnc(S)n2)C1 + [H] (hydrogen atom) | 92.1 |
| C-H | OB(O)C1C[CH]NC(C=CCn2cnc(S)n2)C1 + [H] (hydrogen atom) | 90.7 |
| S-H | OB(O)C1CCNC(C=CCn2cnc([S])n2)C1 + [H] (hydrogen atom) | 86.0 |
| C-H | OB(O)C1CCNC(C=C[CH]n2cnc(S)n2)C1 + [H] (hydrogen atom) | 85.9 |
| C-H | OB(O)C1CCN[C](C=CCn2cnc(S)n2)C1 + [H] (hydrogen atom) | 80.1 |
| C-N | [CH2]C=CC1CC(B(O)O)CCN1 + SC1=N[N]C=N1 | 74.2 |